Torsional profiles (calculated, gas phase, the rest relaxed at each angle, atoms numbered as in the SMILES, hydrogens last, ±0.4 kJ/mol)

C[Si](C)(C)/C=C/CCl

{"c5_c6_c7_cl8_angle_degrees": 0, "energy_kj_per_mol": 2}
{"c5_c6_c7_cl8_angle_degrees": 30, "energy_kj_per_mol": 6}
{"c5_c6_c7_cl8_angle_degrees": 60, "energy_kj_per_mol": 11}
{"c5_c6_c7_cl8_angle_degrees": 90, "energy_kj_per_mol": 4}
{"c5_c6_c7_cl8_angle_degrees": 120, "energy_kj_per_mol": 0}
{"c5_c6_c7_cl8_angle_degrees": 150, "energy_kj_per_mol": 4}
{"c5_c6_c7_cl8_angle_degrees": 180, "energy_kj_per_mol": 9}
{"c5_c6_c7_cl8_angle_degrees": 210, "energy_kj_per_mol": 4}
{"c5_c6_c7_cl8_angle_degrees": 240, "energy_kj_per_mol": 0}
{"c5_c6_c7_cl8_angle_degrees": 270, "energy_kj_per_mol": 4}
{"c5_c6_c7_cl8_angle_degrees": 300, "energy_kj_per_mol": 11}
{"c5_c6_c7_cl8_angle_degrees": 330, "energy_kj_per_mol": 6}

N#Cc1ccc(/C=C/C[SiH3])cc1

{"c7_c8_c9_si10_angle_degrees": 0, "energy_kj_per_mol": 7}
{"c7_c8_c9_si10_angle_degrees": 30, "energy_kj_per_mol": 8}
{"c7_c8_c9_si10_angle_degrees": 60, "energy_kj_per_mol": 6}
{"c7_c8_c9_si10_angle_degrees": 90, "energy_kj_per_mol": 1}
{"c7_c8_c9_si10_angle_degrees": 120, "energy_kj_per_mol": 1}
{"c7_c8_c9_si10_angle_degrees": 150, "energy_kj_per_mol": 8}
{"c7_c8_c9_si10_angle_degrees": 180, "energy_kj_per_mol": 14}
{"c7_c8_c9_si10_angle_degrees": 210, "energy_kj_per_mol": 8}
{"c7_c8_c9_si10_angle_degrees": 240, "energy_kj_per_mol": 1}
{"c7_c8_c9_si10_angle_degrees": 270, "energy_kj_per_mol": 1}
{"c7_c8_c9_si10_angle_degrees": 300, "energy_kj_per_mol": 6}
{"c7_c8_c9_si10_angle_degrees": 330, "energy_kj_per_mol": 8}